Tautomers, calculated (gas phase, 298.15 K, ±0.014 eV)

tautomer A: tautomer B; ΔH (A to B) (eV); ΔG (A to B) (eV); B at equilibrium (%)
C#CCC(=O)CC: C#CC=C(O)CC; 0.139; 0.165; <1
C#CCC(=O)CC: C#CCC(O)=CC; 0.449; 0.457; <1
CC(=O)c1ccc(B(O)O)o1: C=C(O)c1ccc(B(O)O)o1; 0.498; 0.520; <1